Reaction enthalpies from bond strengths, computed (gas phase, 298.15 K, bond dissociation enthalpies in kJ/mol, ±2 kJ/mol)

NCCCCCCCO + CCl (chloromethane) -> C (methane) + NCCCCC(Cl)CCO: ΔH -35 kJ/mol
  broken: H-C in NCCCCCCCO 411, C-Cl in CCl (chloromethane) 350
  formed: H-C in C (methane) 438, C-Cl in NCCCCC(Cl)CCO 358

CSC1CC(C)CCC1NC(C)=O + N (ammonia) -> CC(=O)NC1CCC(C)CC1N + CS (methanethiol): ΔH 29 kJ/mol
  broken: C-S in CSC1CC(C)CCC1NC(C)=O 308, N-H in N (ammonia) 449
  formed: C-N in CC(=O)NC1CCC(C)CC1N 368, S-H in CS (methanethiol) 360